# Effects of one substituent, calculated (gas phase, 298.15 K, ±2 kJ/mol)

## Bond dissociation enthalpy

substituent: molecule | product | bond dissociation enthalpy (kJ/mol)
- dimethylamino: CN(C)C(N)C(=O)OCC#N | CN(C)C(N)[C]=O + N#CC[O] | 414
- methoxy: COC(N)C(=O)OCC#N | COC(N)[C]=O + N#CC[O] | 415
- vinyl: C=CC(N)C(=O)OCC#N | C=CC(N)[C]=O + N#CC[O] | 416
- aminomethyl: N#CCOC(=O)C(N)CN | N#CC[O] + NCC(N)[C]=O | 416
- methylthio: CSC(N)C(=O)OCC#N | CSC(N)[C]=O + N#CC[O] | 416
- ethynyl: C#CC(N)C(=O)OCC#N | C#CC(N)[C]=O + N#CC[O] | 416
- formyl: N#CCOC(=O)C(N)C=O | N#CC[O] + NC([C]=O)C=O | 416
- methyl: CC(N)C(=O)OCC#N | CC(N)[C]=O + N#CC[O] | 417
- amino: N#CCOC(=O)C(N)N | N#CC[O] + NC(N)[C]=O | 417
- H: N#CCOC(=O)CN | N#CC[O] + NC[C]=O | 417
- methoxycarbonyl: COC(=O)C(N)C(=O)OCC#N | COC(=O)C(N)[C]=O + N#CC[O] | 417
- tert-butyl: CC(C)(C)C(N)C(=O)OCC#N | CC(C)(C)C(N)[C]=O + N#CC[O] | 417
- trifluoromethyl: N#CCOC(=O)C(N)C(F)(F)F | N#CC[O] + NC([C]=O)C(F)(F)F | 417
- cyano: N#CCOC(=O)C(N)C#N | N#CC[O] + N#CC(N)[C]=O | 417
- benzyl: N#CCOC(=O)C(N)Cc1ccccc1 | N#CC[O] + NC([C]=O)Cc1ccccc1 | 417
- fluoro: N#CCOC(=O)C(N)F | N#CC[O] + NC(F)[C]=O | 418
- ethyl: CCC(N)C(=O)OCC#N | CCC(N)[C]=O + N#CC[O] | 418
- cyclopropyl: N#CCOC(=O)C(N)C1CC1 | N#CC[O] + NC([C]=O)C1CC1 | 418
- isopropyl: CC(C)C(N)C(=O)OCC#N | CC(C)C(N)[C]=O + N#CC[O] | 418
- hydroxymethyl: N#CCOC(=O)C(N)CO | N#CC[O] + NC([C]=O)CO | 418
- carboxy: N#CCOC(=O)C(N)C(=O)O | N#CC[O] + NC([C]=O)C(=O)O | 419
- phenyl: N#CCOC(=O)C(N)c1ccccc1 | N#CC[O] + NC([C]=O)c1ccccc1 | 420
- acetyl: CC(=O)C(N)C(=O)OCC#N | CC(=O)C(N)[C]=O + N#CC[O] | 420
- acetamido: CC(=O)NC(N)C(=O)OCC#N | CC(=O)NC(N)[C]=O + N#CC[O] | 420
- chloro: N#CCOC(=O)C(N)Cl | N#CC[O] + NC(Cl)[C]=O | 421
- mercapto: N#CCOC(=O)C(N)S | N#CC[O] + NC(S)[C]=O | 421
- acetoxy: CC(=O)OC(N)C(=O)OCC#N | CC(=O)OC(N)[C]=O + N#CC[O] | 422
- nitro: N#CCOC(=O)C(N)[N+](=O)[O-] | N#CC[O] + NC([C]=O)[N+](=O)[O-] | 422
- bromo: N#CCOC(=O)C(N)Br | N#CC[O] + NC(Br)[C]=O | 422
- hydroxy: N#CCOC(=O)C(N)O | N#CC[O] + NC(O)[C]=O | 423
- methylsulfonyl: CS(=O)(=O)C(N)C(=O)OCC#N | CS(=O)(=O)C(N)[C]=O + N#CC[O] | 423
- carbamoyl: N#CCOC(=O)C(N)C(N)=O | N#CC[O] + NC(=O)C(N)[C]=O | 425

substituent: molecule | product | bond dissociation enthalpy (kJ/mol)
- dimethylamino: COC(=O)c1c[nH]c(N(C)C)n1 | COC(=O)C1=C[N]C(N(C)C)=N1 + [H] | 324
- amino: COC(=O)c1c[nH]c(N)n1 | COC(=O)C1=C[N]C(N)=N1 + [H] | 342
- methylthio: COC(=O)c1c[nH]c(SC)n1 | COC(=O)C1=C[N]C(SC)=N1 + [H] | 369
- mercapto: COC(=O)c1c[nH]c(S)n1 | COC(=O)C1=C[N]C(S)=N1 + [H] | 372
- methoxy: COC(=O)c1c[nH]c(OC)n1 | COC(=O)C1=C[N]C(OC)=N1 + [H] | 373
- hydroxy: COC(=O)c1c[nH]c(O)n1 | COC(=O)C1=C[N]C(O)=N1 + [H] | 375
- phenyl: COC(=O)c1c[nH]c(-c2ccccc2)n1 | COC(=O)C1=C[N]C(c2ccccc2)=N1 + [H] | 379
- vinyl: C=Cc1nc(C(=O)OC)c[nH]1 | C=CC1=NC(C(=O)OC)=C[N]1 + [H] | 382
- acetamido: COC(=O)c1c[nH]c(NC(C)=O)n1 | COC(=O)C1=C[N]C(NC(C)=O)=N1 + [H] | 384
- fluoro: COC(=O)c1c[nH]c(F)n1 | COC(=O)C1=C[N]C(F)=N1 + [H] | 386
- cyclopropyl: COC(=O)c1c[nH]c(C2CC2)n1 | COC(=O)C1=C[N]C(C2CC2)=N1 + [H] | 387
- chloro: COC(=O)c1c[nH]c(Cl)n1 | COC(=O)C1=C[N]C(Cl)=N1 + [H] | 395
- bromo: COC(=O)c1c[nH]c(Br)n1 | COC(=O)C1=C[N]C(Br)=N1 + [H] | 398
- methyl: COC(=O)c1c[nH]c(C)n1 | COC(=O)C1=C[N]C(C)=N1 + [H] | 400
- ethyl: CCc1nc(C(=O)OC)c[nH]1 | CCC1=NC(C(=O)OC)=C[N]1 + [H] | 400
- isopropyl: COC(=O)c1c[nH]c(C(C)C)n1 | COC(=O)C1=C[N]C(C(C)C)=N1 + [H] | 400
- tert-butyl: COC(=O)c1c[nH]c(C(C)(C)C)n1 | COC(=O)C1=C[N]C(C(C)(C)C)=N1 + [H] | 400
- ethynyl: C#Cc1nc(C(=O)OC)c[nH]1 | C#CC1=NC(C(=O)OC)=C[N]1 + [H] | 400
- hydroxymethyl: COC(=O)c1c[nH]c(CO)n1 | COC(=O)C1=C[N]C(CO)=N1 + [H] | 402
- benzyl: COC(=O)c1c[nH]c(Cc2ccccc2)n1 | COC(=O)C1=C[N]C(Cc2ccccc2)=N1 + [H] | 405
- aminomethyl: COC(=O)c1c[nH]c(CN)n1 | COC(=O)C1=C[N]C(CN)=N1 + [H] | 409
- acetoxy: COC(=O)c1c[nH]c(OC(C)=O)n1 | COC(=O)C1=C[N]C(OC(C)=O)=N1 + [H] | 409
- H: COC(=O)c1c[nH]cn1 | COC(=O)C1=C[N]C=N1 + [H] | 413
- cyano: COC(=O)c1c[nH]c(C#N)n1 | COC(=O)C1=C[N]C(C#N)=N1 + [H] | 413
- trifluoromethyl: COC(=O)c1c[nH]c(C(F)(F)F)n1 | COC(=O)C1=C[N]C(C(F)(F)F)=N1 + [H] | 423
- methylsulfonyl: COC(=O)c1c[nH]c(S(C)(=O)=O)n1 | COC(=O)C1=C[N]C(S(C)(=O)=O)=N1 + [H] | 432
- nitro: COC(=O)c1c[nH]c([N+](=O)[O-])n1 | COC(=O)C1=C[N]C([N+](=O)[O-])=N1 + [H] | 433
- formyl: COC(=O)c1c[nH]c(C=O)n1 | COC(=O)C1=C[N]C(C=O)=N1 + [H] | 437
- methoxycarbonyl: COC(=O)c1c[nH]c(C(=O)OC)n1 | COC(=O)C1=C[N]C(C(=O)OC)=N1 + [H] | 437
- acetyl: COC(=O)c1c[nH]c(C(C)=O)n1 | COC(=O)C1=C[N]C(C(C)=O)=N1 + [H] | 440
- carbamoyl: COC(=O)c1c[nH]c(C(N)=O)n1 | COC(=O)C1=C[N]C(C(N)=O)=N1 + [H] | 441
- carboxy: COC(=O)c1c[nH]c(C(=O)O)n1 | COC(=O)C1=C[N]C(C(=O)O)=N1 + [H] | 442

## Hydrolysis of the C(=O)-N bond with O

substituent: molecule | product | reaction enthalpy (kJ/mol)
- cyano: N#Cc1cccc(NC(=O)CCO)c1 | N#Cc1cccc(N)c1 + O=C(O)CCO | 5
- nitro: O=C(CCO)Nc1cccc([N+](=O)[O-])c1 | Nc1cccc([N+](=O)[O-])c1 + O=C(O)CCO | 5
- methylsulfonyl: CS(=O)(=O)c1cccc(NC(=O)CCO)c1 | CS(=O)(=O)c1cccc(N)c1 + O=C(O)CCO | 6
- trifluoromethyl: O=C(CCO)Nc1cccc(C(F)(F)F)c1 | Nc1cccc(C(F)(F)F)c1 + O=C(O)CCO | 6
- carboxy: O=C(CCO)Nc1cccc(C(=O)O)c1 | Nc1cccc(C(=O)O)c1 + O=C(O)CCO | 6
- chloro: O=C(CCO)Nc1cccc(Cl)c1 | Nc1cccc(Cl)c1 + O=C(O)CCO | 7
- bromo: O=C(CCO)Nc1cccc(Br)c1 | Nc1cccc(Br)c1 + O=C(O)CCO | 7
- fluoro: O=C(CCO)Nc1cccc(F)c1 | Nc1cccc(F)c1 + O=C(O)CCO | 7
- formyl: O=Cc1cccc(NC(=O)CCO)c1 | Nc1cccc(C=O)c1 + O=C(O)CCO | 8
- acetoxy: CC(=O)Oc1cccc(NC(=O)CCO)c1 | CC(=O)Oc1cccc(N)c1 + O=C(O)CCO | 8
- ethynyl: C#Cc1cccc(NC(=O)CCO)c1 | C#Cc1cccc(N)c1 + O=C(O)CCO | 8
- H: O=C(CCO)Nc1ccccc1 | Nc1ccccc1 + O=C(O)CCO | 9
- methoxycarbonyl: COC(=O)c1cccc(NC(=O)CCO)c1 | COC(=O)c1cccc(N)c1 + O=C(O)CCO | 9
- mercapto: O=C(CCO)Nc1cccc(S)c1 | Nc1cccc(S)c1 + O=C(O)CCO | 9
- acetyl: CC(=O)c1cccc(NC(=O)CCO)c1 | CC(=O)c1cccc(N)c1 + O=C(O)CCO | 9
- hydroxymethyl: O=C(CCO)Nc1cccc(CO)c1 | Nc1cccc(CO)c1 + O=C(O)CCO | 10
- phenyl: O=C(CCO)Nc1cccc(-c2ccccc2)c1 | Nc1cccc(-c2ccccc2)c1 + O=C(O)CCO | 10
- cyclopropyl: O=C(CCO)Nc1cccc(C2CC2)c1 | Nc1cccc(C2CC2)c1 + O=C(O)CCO | 10
- vinyl: C=Cc1cccc(NC(=O)CCO)c1 | C=Cc1cccc(N)c1 + O=C(O)CCO | 10
- methyl: Cc1cccc(NC(=O)CCO)c1 | Cc1cccc(N)c1 + O=C(O)CCO | 10
- ethyl: CCc1cccc(NC(=O)CCO)c1 | CCc1cccc(N)c1 + O=C(O)CCO | 10
- hydroxy: O=C(CCO)Nc1cccc(O)c1 | Nc1cccc(O)c1 + O=C(O)CCO | 11
- isopropyl: CC(C)c1cccc(NC(=O)CCO)c1 | CC(C)c1cccc(N)c1 + O=C(O)CCO | 11
- aminomethyl: NCc1cccc(NC(=O)CCO)c1 | NCc1cccc(N)c1 + O=C(O)CCO | 11
- tert-butyl: CC(C)(C)c1cccc(NC(=O)CCO)c1 | CC(C)(C)c1cccc(N)c1 + O=C(O)CCO | 12
- methoxy: COc1cccc(NC(=O)CCO)c1 | COc1cccc(N)c1 + O=C(O)CCO | 12
- amino: Nc1cccc(NC(=O)CCO)c1 | Nc1cccc(N)c1 + O=C(O)CCO | 12
- dimethylamino: CN(C)c1cccc(NC(=O)CCO)c1 | CN(C)c1cccc(N)c1 + O=C(O)CCO | 14
- methylthio: CSc1cccc(NC(=O)CCO)c1 | CSc1cccc(N)c1 + O=C(O)CCO | 15